# Enthalpies of isomers, calculated (gas phase, 298.15 K)

## C12H14ClNO (±1 kJ/mol)

isomer: enthalpy above the lowest of these (kJ/mol)
C=C[C@@H](N/C=C/c1ccc(Cl)cc1)OC: 0.0
C=C[C@@H](N/C=C\c1ccc(Cl)cc1)OC: 0.8

## C8H13NO2 (±2 kJ/mol)

CC(=O)N[C@@H]1CC[C@H](C=O)C1: 0.0
CC(=O)CC[C@@H](CO)CC#N: 52.8
C=CN1CC[C@@H](OC(C)=O)C1: 79.2
C=C(C)/C(COC(C)=O)=N/C: 114.1
CC(=O)O/C=C(\CN)C1CC1: 158.4
COCc1ccc(COC)[nH]1: 162.4
C#CC[C@@H](OC(C)=O)N(C)C: 205.8
C#CC/C(=N\CCOC)OC: 325.6

## C7H8NP (±0.8 kJ/mol)

P/C=C/c1ccncc1: 0.0
P/C=C\c1ccncc1: 5.3

## C14H29N3O2Si (±1.3 kJ/mol)

C[Si](C)(C)[C@@H]1CC[C@@H]1C[C@@]1(NO)CCN[C@@H]2ONC[C@@H]21: 0.0
C[Si](C)(C)[C@@H]1CC[C@@H]1C[C@]1(NO)CCN[C@@H]2ONC[C@H]21: 17.9
C[Si](C)(C)[C@@H]1CC[C@@H]1C[C@@]1(NO)CCN[C@@H]2ONC[C@H]21: 22.5
C[Si](C)(C)[C@@H]1CC[C@@H]1C[C@]1(NO)CCN[C@H]2ONC[C@@H]21: 24.5

## C5H11NO2S2 (±1.9 kJ/mol)

CN(C)CSSCC(=O)O: 0.0
NS(=O)(=O)[C@@H]1CCCSC1: 0.6
CSCC(=O)NC[S@@](C)=O: 57.0
CS(=O)(=O)[C@@H]1CNCSC1: 65.8
CSCN(C=O)C[S@@](C)=O: 93.1
C=CCS(=O)(=O)NCSC: 112.3

## C6H15N3 (±0.8 kJ/mol)

CN(C)C/C=N/CCN: 0.0
CN(C)C/C=N\CCN: 13.3

## C13H14ClN5O2 (±4 kJ/mol)

NCc1ncc(NC(=O)N(C(=O)CCl)c2ccccc2)[nH]1: 0.0
O=Cc1cnnc2nnc(NC[C@@H]3CC[C@H](Cl)C3)c(O)c12: 274.0

## C11H9F3O (±3 kJ/mol)

C=Cc1cc(C(C)=O)ccc1C(F)(F)F: 0.0
C/C(C=O)=C\c1ccc(C(F)(F)F)cc1: 1.9
O=C(c1ccc(C(F)(F)F)cc1)C1CC1: 28.6
O=C(/C=C/c1ccc(F)cc1)CC(F)F: 40.6
C=Cc1cccc(/C=C\OC(F)(F)F)c1: 59.5
OCCC#Cc1ccc(C(F)(F)F)cc1: 113.9
OCC#CCc1ccc(C(F)(F)F)cc1: 137.0
C#CCOCc1ccc(C(F)(F)F)cc1: 181.5